Isomers, calculated (gas phase, 298.15 K)

C6H13N3S (±0.8 kJ/mol)

isomer	enthalpy above the lowest of these (kJ/mol)
C1NC[C@H]2NCSC[C@@H]2N1	0
C1NC[C@H]2NCSC[C@H]2N1	14

C13H16O3S2 (±3 kJ/mol)

isomer	enthalpy above the lowest of these (kJ/mol)
O=S(=O)(c1ccccc1)[C@H]1CC[C@@H]2CSCO[C@@H]21	0
COc1cccc(C(=O)S[C@]2(OC)CCCS2)c1	17

C5H11ClN2 (±0.8 kJ/mol)

isomer	enthalpy above the lowest of these (kJ/mol)
CN(C)C/C=N\CCl	13
CN(C)C/C=N/CCl	0

C6H15N3O (±0.8 kJ/mol)

isomer	enthalpy above the lowest of these (kJ/mol)
CN(C)[C@H]1C[C@H](NO)[C@@H]1N	0
CN(C)[C@H]1C[C@@H](NO)[C@@H]1N	1
CN(C)[C@H]1C[C@H](NO)[C@H]1N	9
CN(C)[C@H]1C[C@@H](NO)[C@H]1N	4

C17H29NO (±1.2 kJ/mol)

isomer	enthalpy above the lowest of these (kJ/mol)
C1CC[C@H]2C[C@]2(CC[C@@H]2CC[C@@H]3CCC[C@@H]3O2)NC1	59
C1CC[C@H]2C[C@]2(CC[C@H]2CC[C@H]3CCC[C@@H]3O2)NC1	81
C1CC[C@H]2C[C@@]2(CC[C@H]2CC[C@H]3CCC[C@@H]3O2)NC1	20
C1CC[C@H]2C[C@@]2(CC[C@H]2CC[C@H]3CCC[C@H]3O2)NC1	0

C18H30N2O2 (±1.3 kJ/mol)

isomer	enthalpy above the lowest of these (kJ/mol)
CC(C)(C)[C@H]1CN[C@H]2[C@H]1O[C@H]1CC[C@@]21/N=C/[C@@H]1CCCCO1	0
CC(C)(C)[C@H]1CN[C@H]2[C@H]1O[C@@H]1CC[C@]12/N=C/[C@H]1CCCCO1	183
CC(C)(C)[C@H]1CN[C@H]2[C@H]1O[C@H]1CC[C@@]21/N=C\[C@H]1CCCCO1	26

C16H14N4S (±1.3 kJ/mol)

isomer	enthalpy above the lowest of these (kJ/mol)
C(=N/c1nncs1)/c1ccccc1NCc1ccccc1	44
C(=N\c1nncs1)/c1ccccc1NCc1ccccc1	0

C9H16O2 (±0.9 kJ/mol)

isomer	enthalpy above the lowest of these (kJ/mol)
CC[C@H]1CCC(=O)[C@@H](CO)C1	0
CC[C@H]1CCC(=O)[C@H](CO)C1	14